Reaction energies (computed, gas phase, 298.15 K, from a machine-learned potential, ±0.02 eV)

reaction	type	reaction enthalpy (eV)
CSCCCl + hydrogen peroxide, OO ⇌ CS(=O)CCCl + water, O	oxidation of the sulfur atom with hydrogen peroxide	-2.232